Calculated reaction thermochemistry (isolated molecules, 298.15 K, ±0.03 eV)

reaction: heat of reaction (eV)
- O=C(O)C=CC[SiH3] + C=CC=C -> O=C(O)C1CC=CCC1C[SiH3]: -1.568